# Calculated conformers (isolated molecules, atoms numbered as in the SMILES, hydrogens last, ±0.4 kJ/mol)

## FC(F)/N=C\C=C/OC(F)(F)F

conformer	shape	relative energy (kJ/mol)
1	F1-C2-N4-C5 179°; N4-C5-C6-C7 178°; C6-C7-O8-C9 177°; C7-O8-C9-F10 -60°	0.00
2	F1-C2-N4-C5 -59°; N4-C5-C6-C7 178°; C6-C7-O8-C9 175°; C7-O8-C9-F10 -61°	1.36
3	F1-C2-N4-C5 -155°; N4-C5-C6-C7 -48°; C6-C7-O8-C9 -170°; C7-O8-C9-F10 -59°	14.69
4	F1-C2-N4-C5 -117°; N4-C5-C6-C7 56°; C6-C7-O8-C9 -167°; C7-O8-C9-F10 -58°	15.81

## C[C@H]1CC(=O)N(C(N)=O)C1

conformer	shape	relative energy (kJ/mol)
1	C4-N6-C7-N8 -8°; N6-C7-N8-H17 175°; hydrogen bond N8-H···O5 1.91 Å	0.00
2	C4-N6-C7-N8 7°; N6-C7-N8-H17 -5°; hydrogen bond N8-H···O5 1.91 Å	0.49

## COP(=O)(OC)OCS

conformer	shape	relative energy (kJ/mol)
1	C1-O2-P3-O4 48°; O2-P3-O5-C6 -75°; O2-P3-O7-C8 145°; P3-O7-C8-S9 -82°; O7-C8-S9-H18 76°	0.00
2	C1-O2-P3-O4 54°; O2-P3-O5-C6 52°; O2-P3-O7-C8 144°; P3-O7-C8-S9 -82°; O7-C8-S9-H18 76°	1.59
3	C1-O2-P3-O4 -55°; O2-P3-O5-C6 -171°; O2-P3-O7-C8 126°; P3-O7-C8-S9 94°; O7-C8-S9-H18 73°	5.54
4	C1-O2-P3-O4 38°; O2-P3-O5-C6 -73°; O2-P3-O7-C8 -47°; P3-O7-C8-S9 96°; O7-C8-S9-H18 74°	8.10
5	C1-O2-P3-O4 -49°; O2-P3-O5-C6 -165°; O2-P3-O7-C8 -49°; P3-O7-C8-S9 -169°; O7-C8-S9-H18 74°	14.38